## Geometry and vibrations of CC(=O)CSCC#N, C5H7NOS (calculated, gas phase, Å, at the energy minimum)

Vibrational wavenumbers, cm⁻¹: 44, 57, 116, 137, 163, 206, 278, 353, 384, 499, 513, 568, 717, 749, 807, 854, 917, 945, 1014, 1042, 1152, 1222, 1234, 1281, 1287, 1398, 1451, 1460, 1475, 1487, 1765, 2296, 3044, 3070, 3078, 3116, 3138, 3140, 3169
Zero-point energy: 296.8 kJ/mol
Entropy at 298.15 K (vibrations below 60 cm^-1 counted as 60): 402.3 J/(mol K)
Rotational constants (GHz): 2.935, 1.128, 0.950

15
CC(=O)CSCC#N
C -0.891 -2.656 -0.125
C 0.175 -1.986 0.614
S 1.228 -0.998 -0.478
C 0.004 0.220 -1.025
H 1.558 2.088 0.295
H -0.883 -0.293 -1.394
H 0.263 2.812 1.288
O -1.221 0.789 0.917
C -0.336 1.108 0.151
H 0.827 -2.724 1.077
N -1.737 -3.151 -0.738
C 0.499 2.343 0.339
H -0.264 -1.359 1.389
H 0.483 0.770 -1.833
H 0.295 3.038 -0.477